**Calculated bond dissociation enthalpies (isolated molecules, 298.15 K, machine-learned potential, ±2 kJ/mol)**

C#Cc1cccc(C(=O)OC)c1

{"bond": "C-O", "radicals_formed": "C#Cc1cccc(C([O])=O)c1 + [CH3] (methyl radical)", "bond_dissociation_enthalpy_kj_per_mol": 368.3}
{"bond": "C-H", "radicals_formed": "C#Cc1cccc(C(=O)O[CH2])c1 + [H] (hydrogen atom)", "bond_dissociation_enthalpy_kj_per_mol": 415.3}
{"bond": "C-O", "radicals_formed": "C#Cc1cccc([C]=O)c1 + C[O] (methoxy radical)", "bond_dissociation_enthalpy_kj_per_mol": 422.0}
{"bond": "C-C", "radicals_formed": "C#Cc1c[c]ccc1 + CO[C]=O", "bond_dissociation_enthalpy_kj_per_mol": 450.3}
{"bond": "C-H", "radicals_formed": "C#Cc1c[c]cc(C(=O)OC)c1 + [H] (hydrogen atom)", "bond_dissociation_enthalpy_kj_per_mol": 473.7}
{"bond": "C-H", "radicals_formed": "C#Cc1[c]ccc(C(=O)OC)c1 + [H] (hydrogen atom)", "bond_dissociation_enthalpy_kj_per_mol": 477.4}
{"bond": "C-H", "radicals_formed": "C#Cc1cc[c]c(C(=O)OC)c1 + [H] (hydrogen atom)", "bond_dissociation_enthalpy_kj_per_mol": 477.6}
{"bond": "C-H", "radicals_formed": "C#Cc1[c]c(C(=O)OC)ccc1 + [H] (hydrogen atom)", "bond_dissociation_enthalpy_kj_per_mol": 481.1}
{"bond": "C-H", "radicals_formed": "[C]#Cc1cccc(C(=O)OC)c1 + [H] (hydrogen atom)", "bond_dissociation_enthalpy_kj_per_mol": 549.3}
{"bond": "C-C", "radicals_formed": "[C]#C + COC(=O)c1c[c]ccc1", "bond_dissociation_enthalpy_kj_per_mol": 584.2}

O=C(O)C1CC(C2CC2)OC1=O

{"bond": "C-C", "radicals_formed": "O=[C]O + O=C1[CH]CC(C2CC2)O1", "bond_dissociation_enthalpy_kj_per_mol": 362.2}
{"bond": "C-H", "radicals_formed": "O=C(O)[C]1CC(C2CC2)OC1=O + [H] (hydrogen atom)", "bond_dissociation_enthalpy_kj_per_mol": 375.9}
{"bond": "C-H", "radicals_formed": "O=C(O)C1C[C](C2CC2)OC1=O + [H] (hydrogen atom)", "bond_dissociation_enthalpy_kj_per_mol": 400.8}
{"bond": "C-C", "radicals_formed": "O=C(O)C1C[CH]OC1=O + [CH]1CC1", "bond_dissociation_enthalpy_kj_per_mol": 419.4}
{"bond": "C-H", "radicals_formed": "O=C(O)C1[CH]C(C2CC2)OC1=O + [H] (hydrogen atom)", "bond_dissociation_enthalpy_kj_per_mol": 420.0}
{"bond": "C-H", "radicals_formed": "O=C(O)C1CC([C]2CC2)OC1=O + [H] (hydrogen atom)", "bond_dissociation_enthalpy_kj_per_mol": 451.5}
{"bond": "C-H", "radicals_formed": "O=C(O)C1CC(C2[CH]C2)OC1=O + [H] (hydrogen atom)", "bond_dissociation_enthalpy_kj_per_mol": 456.8}
{"bond": "C-O", "radicals_formed": "O=[C]C1CC(C2CC2)OC1=O + [OH] (hydroxyl radical)", "bond_dissociation_enthalpy_kj_per_mol": 466.6}
{"bond": "O-H", "radicals_formed": "[O]C(=O)C1CC(C2CC2)OC1=O + [H] (hydrogen atom)", "bond_dissociation_enthalpy_kj_per_mol": 470.7}

CP(C)c1cc(=O)cco1

{"bond": "C-P", "radicals_formed": "[CH3] (methyl radical) + C[P]c1cc(=O)cco1", "bond_dissociation_enthalpy_kj_per_mol": 298.6}
{"bond": "C-P", "radicals_formed": "C[P]C + O=c1c[c]occ1", "bond_dissociation_enthalpy_kj_per_mol": 362.3}
{"bond": "C-H", "radicals_formed": "[CH2]P(C)c1cc(=O)cco1 + [H] (hydrogen atom)", "bond_dissociation_enthalpy_kj_per_mol": 413.9}
{"bond": "C-H", "radicals_formed": "CP(C)c1cc(=O)c[c]o1 + [H] (hydrogen atom)", "bond_dissociation_enthalpy_kj_per_mol": 468.2}
{"bond": "C-H", "radicals_formed": "CP(C)c1[c]c(=O)cco1 + [H] (hydrogen atom)", "bond_dissociation_enthalpy_kj_per_mol": 484.8}
{"bond": "C-H", "radicals_formed": "CP(C)c1cc(=O)[c]co1 + [H] (hydrogen atom)", "bond_dissociation_enthalpy_kj_per_mol": 486.3}

CO[SiH2]C1CO1

{"bond": "C-Si", "radicals_formed": "CO[SiH2] + [CH]1CO1", "bond_dissociation_enthalpy_kj_per_mol": 383.4}
{"bond": "Si-H", "radicals_formed": "CO[SiH]C1CO1 + [H] (hydrogen atom)", "bond_dissociation_enthalpy_kj_per_mol": 392.4}
{"bond": "C-O", "radicals_formed": "[CH3] (methyl radical) + [O][SiH2]C1CO1", "bond_dissociation_enthalpy_kj_per_mol": 395.8}
{"bond": "C-H", "radicals_formed": "CO[SiH2][C]1CO1 + [H] (hydrogen atom)", "bond_dissociation_enthalpy_kj_per_mol": 402.8}
{"bond": "C-H", "radicals_formed": "[CH2]O[SiH2]C1CO1 + [H] (hydrogen atom)", "bond_dissociation_enthalpy_kj_per_mol": 406.1}
{"bond": "C-H", "radicals_formed": "CO[SiH2]C1[CH]O1 + [H] (hydrogen atom)", "bond_dissociation_enthalpy_kj_per_mol": 433.7}
{"bond": "O-Si", "radicals_formed": "C[O] (methoxy radical) + [SiH2]C1CO1", "bond_dissociation_enthalpy_kj_per_mol": 481.8}

CC(C)C=CCC(F)(F)F

{"bond": "C-C", "radicals_formed": "[CH3] (methyl radical) + C[CH]C=CCC(F)(F)F", "bond_dissociation_enthalpy_kj_per_mol": 312.6}
{"bond": "C-H", "radicals_formed": "C[C](C)C=CCC(F)(F)F + [H] (hydrogen atom)", "bond_dissociation_enthalpy_kj_per_mol": 347.9}
{"bond": "C-C", "radicals_formed": "[CH2]C=CC(C)C + F[C](F)F", "bond_dissociation_enthalpy_kj_per_mol": 363.8}
{"bond": "C-H", "radicals_formed": "CC(C)C=C[CH]C(F)(F)F + [H] (hydrogen atom)", "bond_dissociation_enthalpy_kj_per_mol": 367.9}
{"bond": "C-C", "radicals_formed": "C[CH]C (isopropyl radical) + [CH]=CCC(F)(F)F", "bond_dissociation_enthalpy_kj_per_mol": 419.7}
{"bond": "C-H", "radicals_formed": "[CH2]C(C)C=CCC(F)(F)F + [H] (hydrogen atom)", "bond_dissociation_enthalpy_kj_per_mol": 429.1}
{"bond": "C-C", "radicals_formed": "[CH]=CC(C)C + [CH2]C(F)(F)F", "bond_dissociation_enthalpy_kj_per_mol": 436.0}
{"bond": "C-H", "radicals_formed": "CC(C)[C]=CCC(F)(F)F + [H] (hydrogen atom)", "bond_dissociation_enthalpy_kj_per_mol": 455.0}
{"bond": "C-H", "radicals_formed": "CC(C)C=[C]CC(F)(F)F + [H] (hydrogen atom)", "bond_dissociation_enthalpy_kj_per_mol": 461.0}
{"bond": "C-F", "radicals_formed": "CC(C)C=CC[C](F)F + [F] (fluorine atom)", "bond_dissociation_enthalpy_kj_per_mol": 535.4}

C#CCC(=O)C=CCNC(C)=O

{"bond": "C-H", "radicals_formed": "C#CCC(=O)C=C[CH]NC(C)=O + [H] (hydrogen atom)", "bond_dissociation_enthalpy_kj_per_mol": 296.2}
{"bond": "C-C", "radicals_formed": "C#C[CH2] + CC(=O)NCC=C[C]=O", "bond_dissociation_enthalpy_kj_per_mol": 298.6}
{"bond": "C-N", "radicals_formed": "C#CCC(=O)C=C[CH2] + CC([NH])=O", "bond_dissociation_enthalpy_kj_per_mol": 324.1}
{"bond": "C-H", "radicals_formed": "C#C[CH]C(=O)C=CCNC(C)=O + [H] (hydrogen atom)", "bond_dissociation_enthalpy_kj_per_mol": 357.5}
{"bond": "C-C", "radicals_formed": "C#CCC(=O)C=CCN[C]=O + [CH3] (methyl radical)", "bond_dissociation_enthalpy_kj_per_mol": 371.3}
{"bond": "C-C", "radicals_formed": "[CH]=CC(=O)CC#C + [CH2]NC(C)=O", "bond_dissociation_enthalpy_kj_per_mol": 398.6}
{"bond": "C-N", "radicals_formed": "C#CCC(=O)C=CC[NH] + C[C]=O (acetyl radical)", "bond_dissociation_enthalpy_kj_per_mol": 403.0}
{"bond": "C-C", "radicals_formed": "C#CC[C]=O + [CH]=CCNC(C)=O", "bond_dissociation_enthalpy_kj_per_mol": 408.8}
{"bond": "C-H", "radicals_formed": "C#CCC(=O)C=CCNC([CH2])=O + [H] (hydrogen atom)", "bond_dissociation_enthalpy_kj_per_mol": 412.5}
{"bond": "C-H", "radicals_formed": "C#CCC(=O)C=[C]CNC(C)=O + [H] (hydrogen atom)", "bond_dissociation_enthalpy_kj_per_mol": 449.8}
{"bond": "N-H", "radicals_formed": "C#CCC(=O)C=CC[N]C(C)=O + [H] (hydrogen atom)", "bond_dissociation_enthalpy_kj_per_mol": 455.1}
{"bond": "C-H", "radicals_formed": "C#CCC(=O)[C]=CCNC(C)=O + [H] (hydrogen atom)", "bond_dissociation_enthalpy_kj_per_mol": 458.4}
{"bond": "C-C", "radicals_formed": "[C]#C + [CH2]C(=O)C=CCNC(C)=O", "bond_dissociation_enthalpy_kj_per_mol": 493.3}
{"bond": "C-H", "radicals_formed": "[C]#CCC(=O)C=CCNC(C)=O + [H] (hydrogen atom)", "bond_dissociation_enthalpy_kj_per_mol": 558.5}

CC(C)NNC(=NO)OC(=O)c1nsnc1N

{"bond": "N-N", "radicals_formed": "CC(C)[NH] + [NH]C(=NO)OC(=O)c1nsnc1N", "bond_dissociation_enthalpy_kj_per_mol": 220.9}
{"bond": "C-O", "radicals_formed": "CC(C)NNC([O])=NO + Nc1nsnc1[C]=O", "bond_dissociation_enthalpy_kj_per_mol": 244.8}
{"bond": "N-O", "radicals_formed": "CC(C)NNC(=[N])OC(=O)c1nsnc1N + [OH] (hydroxyl radical)", "bond_dissociation_enthalpy_kj_per_mol": 272.4}
{"bond": "C-N", "radicals_formed": "C[CH]C (isopropyl radical) + [NH]NC(=NO)OC(=O)c1nsnc1N", "bond_dissociation_enthalpy_kj_per_mol": 285.2}
{"bond": "N-H", "radicals_formed": "CC(C)N[N]C(=NO)OC(=O)c1nsnc1N + [H] (hydrogen atom)", "bond_dissociation_enthalpy_kj_per_mol": 310.7}
{"bond": "N-H", "radicals_formed": "CC(C)[N]NC(=NO)OC(=O)c1nsnc1N + [H] (hydrogen atom)", "bond_dissociation_enthalpy_kj_per_mol": 336.0}
{"bond": "C-C", "radicals_formed": "[CH3] (methyl radical) + C[CH]NNC(=NO)OC(=O)c1nsnc1N", "bond_dissociation_enthalpy_kj_per_mol": 353.2}
{"bond": "C-N", "radicals_formed": "CC(C)N[NH] + Nc1nsnc1C(=O)O[C]=NO", "bond_dissociation_enthalpy_kj_per_mol": 356.2}
{"bond": "O-H", "radicals_formed": "CC(C)NNC(=N[O])OC(=O)c1nsnc1N + [H] (hydrogen atom)", "bond_dissociation_enthalpy_kj_per_mol": 368.5}
{"bond": "C-H", "radicals_formed": "C[C](C)NNC(=NO)OC(=O)c1nsnc1N + [H] (hydrogen atom)", "bond_dissociation_enthalpy_kj_per_mol": 380.8}
{"bond": "C-O", "radicals_formed": "CC(C)NN[C]=NO + Nc1nsnc1C([O])=O", "bond_dissociation_enthalpy_kj_per_mol": 405.4}
{"bond": "N-H", "radicals_formed": "CC(C)NNC(=NO)OC(=O)c1nsnc1[NH] + [H] (hydrogen atom)", "bond_dissociation_enthalpy_kj_per_mol": 427.1}
{"bond": "C-H", "radicals_formed": "[CH2]C(C)NNC(=NO)OC(=O)c1nsnc1N + [H] (hydrogen atom)", "bond_dissociation_enthalpy_kj_per_mol": 430.3}
{"bond": "C-C", "radicals_formed": "CC(C)NNC(=NO)O[C]=O + Nc1[c]nsn1", "bond_dissociation_enthalpy_kj_per_mol": 446.7}
{"bond": "C-N", "radicals_formed": "CC(C)NNC(=NO)OC(=O)c1[c]nsn1 + [NH2] (amino radical)", "bond_dissociation_enthalpy_kj_per_mol": 475.7}

COC(=N)COC(F)(F)F

{"bond": "C-O", "radicals_formed": "[CH3] (methyl radical) + N=C([O])COC(F)(F)F", "bond_dissociation_enthalpy_kj_per_mol": 341.4}
{"bond": "C-O", "radicals_formed": "[CH2]C(=N)OC + [O]C(F)(F)F", "bond_dissociation_enthalpy_kj_per_mol": 380.5}
{"bond": "C-H", "radicals_formed": "COC(=N)[CH]OC(F)(F)F + [H] (hydrogen atom)", "bond_dissociation_enthalpy_kj_per_mol": 389.4}
{"bond": "C-C", "radicals_formed": "CO[C]=N + [CH2]OC(F)(F)F", "bond_dissociation_enthalpy_kj_per_mol": 391.5}
{"bond": "C-H", "radicals_formed": "[CH2]OC(=N)COC(F)(F)F + [H] (hydrogen atom)", "bond_dissociation_enthalpy_kj_per_mol": 417.2}
{"bond": "C-O", "radicals_formed": "C[O] (methoxy radical) + N=[C]COC(F)(F)F", "bond_dissociation_enthalpy_kj_per_mol": 420.7}
{"bond": "N-H", "radicals_formed": "COC(=[N])COC(F)(F)F + [H] (hydrogen atom)", "bond_dissociation_enthalpy_kj_per_mol": 426.9}
{"bond": "C-O", "radicals_formed": "COC(=N)C[O] + F[C](F)F", "bond_dissociation_enthalpy_kj_per_mol": 432.6}
{"bond": "C-F", "radicals_formed": "COC(=N)CO[C](F)F + [F] (fluorine atom)", "bond_dissociation_enthalpy_kj_per_mol": 536.1}